## Acidities of NC(=O)CCCc1ccccc1, calculated (gas phase, 298.15 K, from a machine-learned potential, ±2 kJ/mol)

| ion formed | atom | deprotonation enthalpy (kJ/mol) |
| --- | --- | --- |
| [NH-]C(=O)CCCc1ccccc1 | N | 1491 |
| NC(=O)[CH-]CCc1ccccc1 | C | 1552 |